## Tautomers (calculated, gas phase, 298.15 K, ±0.17 to 0.9 kcal/mol)

tautomer A: tautomer B; ΔH (A to B) (kcal/mol); ΔG (A to B) (kcal/mol)
CC(C)(C)c1ncc(Br)[nH]1: CC(C)(C)c1nc(Br)c[nH]1; -1.4; -1.2
vinyl alcohol, C=CO: acetaldehyde, CC=O; -9.7; -10.2
C#Cc1ccc2ccc(C(=N)O)nc2c1: C#Cc1ccc2ccc(C(N)=O)nc2c1; -11.2; -11.8
CC(C)C(C)c1ccnc(NC(=O)N=c2nc[nH]cn2)c1: CC(C)C(C)c1ccnc(NC(=O)Nc2ncncn2)c1; -25.0; -24.3
CC(C)C(C)c1ccnc(NC(=O)N=c2ncnc[nH]2)c1: CC(C)C(C)c1ccnc(NC(=O)Nc2ncncn2)c1; -10.7; -11.0
CC(C)C(C)c1ccnc(NC(O)=Nc2ncncn2)c1: CC(C)C(C)c1ccnc(NC(=O)Nc2ncncn2)c1; -12.3; -12.8
CC(C)C(C)c1ccnc(N=C(O)N=c2nc[nH]cn2)c1: CC(C)C(C)c1ccnc(NC(=O)Nc2ncncn2)c1; -35.1; -34.8